# Computed enthalpies of isomers (gas phase, 298.15 K, from a machine-learned potential, ±0.011 eV)

## C10H16FN9O2

isomer: relative enthalpy (eV)
CN[C@@H](N)[C@@](F)(Oc1nnnc(OC)c1NN)c1cc[nH]n1: 0.123
CN[C@@H](N)[C@](F)(Oc1nnnc(OC)c1NN)c1cc[nH]n1: 0.000

## C13H15NO2

C=C[C@@H](OC/C=C\c1ccncc1)C(C)=O: 0.083
C=C[C@@H](OC/C=C/c1ccncc1)C(C)=O: 0.000

## C7H9F3N2O

N#C[C@@H]1C[C@H](OC(F)(F)F)CCN1: 0.023
N#C[C@@H]1C[C@@H](OC(F)(F)F)CCN1: 0.000